# Calculated bonds broken and formed (isolated molecules, 298.15 K, bond dissociation enthalpies in kJ/mol, machine-learned potential, ±2 kJ/mol)

CSCCCC(C)=O + OO (hydrogen peroxide) -> CO (methanol) + CSCCCC(=O)O: ΔH -275.0 kJ/mol
  broken: C-C in CSCCCC(C)=O 359.2, O-O in OO (hydrogen peroxide) 209.5
  formed: C-O in CO (methanol) 384.1, C-O in CSCCCC(=O)O 459.6